One bond to hydrogen stretched or pressed: computed positions (Å) and forces (eV/Å, ±0.009); atoms in the order of the SMILES, hydrogens last

| molecule | bond | relaxed length (Å) | length (Å) | force on H, away from its neighbour (eV/Å) | energy above the relaxed shape (eV) |
| --- | --- | --- | --- | --- | --- |
| COc1ccc([C@@H]2CO2)cc1 | C8–H19 | 1.08 | 0.95 | 6.59 | 0.38 |
| C#CCC[C@@H](Cl)C#N | C4–H12 | 1.09 | 0.96 | 6.30 | 0.36 |
| C=C[C@@H](CC)O/C=C\C(F)(F)F | C5–H20 | 1.09 | 0.95 | 6.37 | 0.36 |
| CC(C)(C)C#CCc1ccncc1 | C1–H16 | 1.09 | 1.00 | 3.72 | 0.15 |
| O=C(O)C[C@@H]1NC(=O)[C@H]1F | C4–H13 | 1.09 | 1.20 | -2.60 | 0.16 |
| COC[C@@H](N)O | C1–H9 | 1.08 | 1.31 | -4.04 | 0.54 |

COc1ccc([C@@H]2CO2)cc1

21
positions, forces
C -1.16 -3.57 -0.60 -0.04 -0.02 0.02
O -1.24 -2.63 0.45 0.00 -0.03 0.00
C -0.73 -1.39 0.21 0.01 0.03 -0.02
C -0.80 -0.49 1.27 0.00 -0.02 -0.01
C -0.31 0.79 1.12 0.00 0.01 0.00
C 0.27 1.20 -0.08 0.00 0.01 0.01
C 0.84 2.56 -0.23 -0.06 -0.02 0.05
C 1.72 3.15 0.78 -4.24 -4.46 1.76
O 0.36 3.57 0.66 -0.09 0.00 -0.06
C 0.32 0.30 -1.13 0.00 0.03 0.01
C -0.17 -1.00 -1.00 -0.02 -0.04 0.03
H -0.13 -3.75 -0.90 0.02 -0.01 0.00
H -1.74 -3.24 -1.47 0.00 0.00 0.00
H -1.59 -4.49 -0.21 0.01 0.03 -0.01
H -1.25 -0.81 2.20 0.00 0.00 0.00
H -0.38 1.50 1.94 0.00 0.00 0.00
H 0.96 2.91 -1.26 0.00 0.00 0.01
H 1.93 2.57 1.67 -0.06 -0.07 0.00
H 2.36 3.80 0.53 4.44 4.54 -1.76
H 0.75 0.60 -2.08 0.01 0.01 -0.02
H -0.11 -1.68 -1.84 0.00 0.00 0.00

C#CCC[C@@H](Cl)C#N

14
positions, forces
C 0.99 2.57 -0.20 -0.03 -0.04 0.03
C 0.48 1.71 0.47 0.02 0.04 -0.03
C -0.15 0.63 1.23 0.08 -0.07 0.07
C -0.77 -0.42 0.32 4.26 -2.55 3.35
C 0.24 -1.05 -0.63 0.09 -0.07 0.10
Cl 1.49 -1.96 0.28 0.01 0.00 -0.02
C -0.41 -1.95 -1.57 -0.01 0.02 -0.01
N -0.96 -2.64 -2.32 -0.01 -0.02 0.00
H 1.44 3.35 -0.77 0.01 0.00 0.00
H -0.92 1.04 1.88 0.00 0.01 0.00
H 0.60 0.17 1.88 -0.01 0.03 0.00
H -1.46 -0.02 -0.22 -4.48 2.67 -3.53
H -1.24 -1.21 0.92 0.07 -0.04 0.05
H 0.77 -0.28 -1.18 0.00 0.01 -0.01

C=C[C@@H](CC)O/C=C\C(F)(F)F

23
positions, forces
C -0.76 -3.05 -0.22 -0.03 0.01 0.00
C -1.03 -1.76 -0.40 0.01 0.00 0.00
C 0.01 -0.73 -0.70 -0.04 -0.01 0.01
C -0.21 -0.04 -2.03 0.04 -0.02 0.12
C 0.88 0.98 -2.35 1.06 -2.62 5.34
O -0.04 0.32 0.30 0.00 -0.01 -0.01
C 0.37 -0.03 1.53 0.00 0.00 -0.04
C 0.38 0.83 2.54 0.01 0.01 0.04
C -0.07 2.24 2.41 -0.01 0.00 -0.02
F -1.36 2.35 2.05 0.00 0.00 0.00
F 0.63 2.93 1.50 0.00 0.00 0.01
F 0.07 2.89 3.58 0.01 0.00 0.01
H -1.54 -3.77 -0.02 0.00 0.00 0.00
H 0.26 -3.42 -0.26 0.02 0.00 0.00
H -2.05 -1.39 -0.35 0.00 0.00 0.00
H 1.00 -1.18 -0.67 0.00 0.00 0.00
H -1.19 0.44 -2.00 -0.01 0.01 0.00
H -0.25 -0.81 -2.80 0.01 -0.02 -0.02
H 1.86 0.51 -2.39 0.02 -0.04 0.10
H 0.71 1.40 -3.19 -1.11 2.75 -5.64
H 0.91 1.76 -1.59 0.02 -0.04 0.11
H 0.70 -1.06 1.66 0.00 -0.01 0.01
H 0.73 0.52 3.51 -0.01 0.01 -0.01

CC(C)(C)C#CCc1ccncc1

28
positions, forces
C 2.22 0.36 -1.58 -0.61 -2.05 -2.77
C 0.84 0.65 -2.16 0.00 -0.05 -0.09
C 0.58 -0.26 -3.37 -0.03 0.01 0.02
C 0.75 2.11 -2.59 0.03 0.00 0.01
C -0.18 0.38 -1.13 0.00 -0.01 0.01
C -1.02 0.17 -0.29 0.01 0.01 -0.01
C -2.01 -0.10 0.76 -0.01 -0.01 -0.01
C -1.36 -0.57 2.04 0.01 0.01 0.00
C -0.96 0.33 3.01 0.00 -0.02 0.02
C -0.36 -0.14 4.17 0.00 0.02 0.01
N -0.13 -1.44 4.41 -0.01 -0.02 -0.03
C -0.51 -2.30 3.46 0.00 0.03 0.01
C -1.12 -1.92 2.28 0.00 0.00 0.01
H 2.30 -0.68 -1.26 -0.01 -0.06 -0.06
H 2.99 0.55 -2.34 -0.03 -0.05 -0.04
H 2.41 0.95 -0.79 0.66 2.19 2.93
H 1.33 -0.06 -4.13 0.01 0.00 0.00
H 0.65 -1.31 -3.08 0.00 0.00 0.00
H -0.40 -0.08 -3.79 0.00 0.00 -0.01
H 1.50 2.32 -3.35 0.00 -0.01 0.01
H 0.92 2.78 -1.74 0.00 0.01 0.00
H -0.24 2.34 -3.00 -0.02 0.01 -0.01
H -2.59 0.80 0.95 0.00 0.00 0.00
H -2.71 -0.86 0.40 0.00 0.00 0.00
H -1.12 1.40 2.88 0.00 0.00 0.00
H -0.05 0.54 4.94 0.00 0.00 -0.01
H -0.32 -3.34 3.67 0.00 -0.01 0.00
H -1.41 -2.67 1.55 0.00 0.00 0.00

O=C(O)C[C@@H]1NC(=O)[C@H]1F

16
positions, forces
O 0.28 -1.91 1.46 0.03 0.02 0.00
C -0.46 -1.90 0.51 -0.14 0.03 -0.01
O -1.33 -2.88 0.24 0.01 0.02 -0.02
C -0.53 -0.79 -0.51 -2.06 0.98 0.15
C 0.55 0.25 -0.27 -0.12 0.02 0.04
N 0.43 0.97 1.00 0.02 -0.02 0.01
C 0.44 2.22 0.45 0.02 0.07 0.02
O 0.49 3.33 0.90 0.00 -0.05 -0.02
C 0.38 1.61 -0.97 0.02 0.04 -0.02
F 1.40 1.97 -1.81 -0.02 -0.01 0.02
H -1.23 -3.54 0.94 0.01 -0.01 0.01
H -0.44 -1.22 -1.50 -0.09 0.04 0.00
H -1.62 -0.29 -0.43 2.35 -1.09 -0.16
H 1.54 -0.17 -0.44 -0.01 -0.02 -0.01
H 0.57 0.64 1.94 -0.01 0.00 -0.01
H -0.57 1.75 -1.49 0.00 -0.01 0.00

COC[C@@H](N)O

15
positions, forces
C -1.86 -1.38 -0.61 -2.63 0.70 -2.11
O -1.13 -0.18 -0.52 -0.24 -0.07 -0.14
C -0.01 -0.29 0.34 0.01 -0.07 0.05
C 0.71 1.03 0.32 0.00 0.05 -0.03
N 1.92 0.93 1.08 0.03 -0.03 -0.01
O 1.00 1.41 -1.03 -0.01 -0.01 0.01
H -2.23 -1.68 0.37 -0.15 0.06 -0.11
H -1.24 -2.18 -1.02 -0.12 0.04 -0.14
H -2.87 -1.17 -1.41 3.13 -0.68 2.47
H -0.33 -0.53 1.36 0.00 0.00 0.01
H 0.66 -1.08 -0.02 0.01 -0.01 0.00
H 0.08 1.79 0.78 0.00 -0.01 0.00
H 2.36 1.83 1.16 -0.01 0.00 0.00
H 2.57 0.32 0.59 -0.02 0.02 0.02
H 0.20 1.22 -1.53 0.00 0.00 0.00